**Bonds broken and formed, computed (isolated molecules, 298.15 K, bond dissociation enthalpies in kJ/mol, ±2 kJ/mol)**

CC(=O)c1c(C=O)cccc1N(C)C + hydrogen, [H][H] → CC(=O)c1ccccc1N(C)C + formaldehyde, C=O; broken C-C in CC(=O)c1c(C=O)cccc1N(C)C 410.8, H-H in hydrogen, [H][H] 435.4; formed C-H in CC(=O)c1ccccc1N(C)C 475.5, C-H in formaldehyde, C=O 368.5; ΔH 846.2 - 844.0 = 2.2 kJ/mol

COc1cccc(F)n1 + ammonia, N → NF + 2-methoxypyridine, COc1ccccn1; broken F-C in COc1cccc(F)n1 530.7, N-H in ammonia, N 448.6; formed F-N in NF 291.8, C-H in 2-methoxypyridine, COc1ccccn1 451.7; ΔH 979.3 - 743.5 = 235.8 kJ/mol